# Proton affinities of CN=CCBr, calculated (gas phase, 298.15 K, from a machine-learned potential, ±0.4 kcal/mol)

ion formed: atom | proton affinity (kcal/mol)
C[NH+]=CCBr: N | 219.0